# Enthalpies of homolysis, calculated (gas phase, 298.15 K, machine-learned potential, ±0.5 kcal/mol)

## N#CCC1=CC1c1ccc(F)cc1

bond: radicals formed; enthalpy of homolysis (kcal/mol)
C-H: N#C[CH]C1=CC1c1ccc(F)cc1 + hydrogen atom ([H]); 81.3
C-C: [CH2]C#N + Fc1ccc(C2[C]=C2)cc1; 90.0
C-H: N#CCC1=C[C]1c1ccc(F)cc1 + hydrogen atom ([H]); 94.3
C-C: [C]#N + [CH2]C1=CC1c1ccc(F)cc1; 103.8
C-C: N#CCC1=C[CH]1 + Fc1cc[c]cc1; 106.3
C-H: N#CCC1=[C]C1c1ccc(F)cc1 + hydrogen atom ([H]); 107.2
C-H: N#CCC1=CC1c1[c]cc(F)cc1 + hydrogen atom ([H]); 113.1
C-H: N#CCC1=CC1c1c[c]c(F)cc1 + hydrogen atom ([H]); 115.0
C-F: N#CCC1=CC1c1cc[c]cc1 + fluorine atom ([F]); 126.6

## N#CCC1=CC1c1ccncc1

C-H: N#C[CH]C1=CC1c1ccncc1 + hydrogen atom ([H]); 81.6
C-C: [CH2]C#N + [C]1=CC1c1ccncc1; 90.9
C-H: N#CCC1=C[C]1c1ccncc1 + hydrogen atom ([H]); 92.9
C-C: [C]#N + [CH2]C1=CC1c1ccncc1; 103.6
C-C: N#CCC1=C[CH]1 + [c]1ccncc1; 105.6
C-H: N#CCC1=CC1c1c[c]ncc1 + hydrogen atom ([H]); 107.4
C-H: N#CCC1=[C]C1c1ccncc1 + hydrogen atom ([H]); 108.4
C-H: N#CCC1=CC1c1[c]cncc1 + hydrogen atom ([H]); 113.3

## N#CCC1C=C1

C-C: [CH2]C#N + [CH]1C=C1; 84.3
C-H: N#C[CH]C1C=C1 + hydrogen atom ([H]); 88.9
C-H: N#CC[C]1C=C1 + hydrogen atom ([H]); 100.6
C-H: N#CCC1[C]=C1 + hydrogen atom ([H]); 109.4
C-C: [C]#N + [CH2]C1C=C1; 117.0

## N#CCC1C=C1B(O)O

C-C: [CH2]C#N + OB(O)C1=C[CH]1; 82.5
C-H: N#C[CH]C1C=C1B(O)O + hydrogen atom ([H]); 89.0
C-H: N#CC[C]1C=C1B(O)O + hydrogen atom ([H]); 99.5
C-H: N#CCC1[C]=C1B(O)O + hydrogen atom ([H]); 107.8
O-H: N#CCC1C=C1B([O])O + hydrogen atom ([H]); 116.2
C-C: [C]#N + [CH2]C1C=C1B(O)O; 118.5
C-B: N#CCC1[C]=C1 + O[B]O; 120.8
B-O: N#CCC1C=C1[B]O + hydroxyl radical ([OH]); 147.4

## N#CCC1C=C1C1CC1

C-C: [CH2]C#N + [CH]1C=C1C1CC1; 84.4
C-H: N#C[CH]C1C=C1C1CC1 + hydrogen atom ([H]); 89.1
C-H: N#CCC1C=C1[C]1CC1 + hydrogen atom ([H]); 98.1
C-H: N#CC[C]1C=C1C1CC1 + hydrogen atom ([H]); 98.8
C-H: N#CCC1C=C1C1[CH]C1 + hydrogen atom ([H]); 109.1
C-H: N#CCC1[C]=C1C1CC1 + hydrogen atom ([H]); 109.6
C-C: N#CCC1[C]=C1 + [CH]1CC1; 114.1
C-C: [C]#N + [CH2]C1C=C1C1CC1; 118.1

## N#CCC1C=C1c1ccccc1

C-C: [CH2]C#N + [CH]1C=C1c1ccccc1; 84.2
C-H: N#C[CH]C1C=C1c1ccccc1 + hydrogen atom ([H]); 89.5
C-H: N#CC[C]1C=C1c1ccccc1 + hydrogen atom ([H]); 99.2
C-H: N#CCC1[C]=C1c1ccccc1 + hydrogen atom ([H]); 109.6
C-H: N#CCC1C=C1c1c[c]ccc1 + hydrogen atom ([H]); 112.8
C-H: N#CCC1C=C1c1cc[c]cc1 + hydrogen atom ([H]); 112.9
C-H: N#CCC1C=C1c1[c]cccc1 + hydrogen atom ([H]); 113.5
C-C: [C]#N + [CH2]C1C=C1c1ccccc1; 118.1
C-C: N#CCC1[C]=C1 + phenyl radical ([c]1ccccc1); 119.3

## N#Cc1ccc(C2=CC2C2CCC2)cc1

C-C: N#Cc1ccc(C2=C[CH]2)cc1 + [CH]1CCC1; 84.6
C-H: N#Cc1ccc(C2=C[C]2C2CCC2)cc1 + hydrogen atom ([H]); 88.0
C-H: N#Cc1ccc(C2=CC2[C]2CCC2)cc1 + hydrogen atom ([H]); 95.3
C-H: N#Cc1ccc(C2=CC2C2C[CH]C2)cc1 + hydrogen atom ([H]); 100.0
C-H: N#Cc1ccc(C2=CC2C2[CH]CC2)cc1 + hydrogen atom ([H]); 100.1
C-H: N#Cc1ccc(C2=[C]C2C2CCC2)cc1 + hydrogen atom ([H]); 108.1
C-H: N#Cc1c[c]c(C2=CC2C2CCC2)cc1 + hydrogen atom ([H]); 114.2
C-H: N#Cc1[c]cc(C2=CC2C2CCC2)cc1 + hydrogen atom ([H]); 114.4
C-C: N#Cc1cc[c]cc1 + [C]1=CC1C1CCC1; 117.3
C-C: [C]#N + [c]1ccc(C2=CC2C2CCC2)cc1; 133.7

## N#Cc1ccc(C2=CC2CF)cc1

C-C: N#Cc1ccc(C2=C[CH]2)cc1 + [CH2]F; 86.1
C-H: N#Cc1ccc(C2=CC2[CH]F)cc1 + hydrogen atom ([H]); 97.8
C-H: N#Cc1ccc(C2=C[C]2CF)cc1 + hydrogen atom ([H]); 99.1
C-F: [CH2]C1C=C1c1ccc(C#N)cc1 + fluorine atom ([F]); 109.3
C-H: N#Cc1ccc(C2=[C]C2CF)cc1 + hydrogen atom ([H]); 109.8
C-H: N#Cc1c[c]c(C2=CC2CF)cc1 + hydrogen atom ([H]); 114.2
C-H: N#Cc1[c]cc(C2=CC2CF)cc1 + hydrogen atom ([H]); 114.6
C-C: N#Cc1cc[c]cc1 + FCC1[C]=C1; 118.8
C-C: [C]#N + FCC1C=C1c1cc[c]cc1; 133.4